Bond strengths (computed, gas phase, 298.15 K, from a machine-learned potential, ±0.5 kcal/mol)

**C=CCCC(=O)N=Cc1ccc(N)cc1**

bond: radicals formed; bond dissociation enthalpy (kcal/mol)
- C-C: vinyl radical, [CH]=C + [CH2]CC(=O)N=Cc1ccc(N)cc1; 100.4
- C-C: allyl radical, [CH2]C=C + [CH2]C(=O)N=Cc1ccc(N)cc1; 70.1
- C-C: [CH2]CC=C + Nc1ccc(C=N[C]=O)cc1; 68.0
- C-N: C=CCC[C]=O + [N]=Cc1ccc(N)cc1; 79.6
- C-C: [CH]=NC(=O)CCC=C + Nc1cc[c]cc1; 111.0
- C-N: C=CCCC(=O)N=Cc1cc[c]cc1 + amino radical, [NH2]; 105.9
- C-H: [CH]=CCCC(=O)N=Cc1ccc(N)cc1 + hydrogen atom, [H]; 111.5
- C-H: C=[C]CCC(=O)N=Cc1ccc(N)cc1 + hydrogen atom, [H]; 108.0
- C-H: C=C[CH]CC(=O)N=Cc1ccc(N)cc1 + hydrogen atom, [H]; 85.8
- C-H: C=CC[CH]C(=O)N=Cc1ccc(N)cc1 + hydrogen atom, [H]; 92.6
- C-H: C=CCCC(=O)N=[C]c1ccc(N)cc1 + hydrogen atom, [H]; 99.6
- C-H: C=CCCC(=O)N=Cc1[c]cc(N)cc1 + hydrogen atom, [H]; 113.4
- C-H: C=CCCC(=O)N=Cc1c[c]c(N)cc1 + hydrogen atom, [H]; 113.3
- N-H: C=CCCC(=O)N=Cc1ccc([NH])cc1 + hydrogen atom, [H]; 91.4

**C=NC(=O)CBr**

- C-N: C=[N] + O=[C]CBr; 72.8
- C-C: C=N[C]=O + [CH2]Br; 67.2
- C-Br: [CH2]C(=O)N=C + bromine atom, [Br]; 62.6
- C-H: [CH]=NC(=O)CBr + hydrogen atom, [H]; 98.9
- C-H: C=NC(=O)[CH]Br + hydrogen atom, [H]; 92.1

**C=NC(=O)CC#CC**

- C-N: C=[N] + CC#CC[C]=O; 74.1
- C-C: C=N[C]=O + [CH2]C#CC; 57.3
- C-C: [CH2]C(=O)N=C + [C]#CC; 117.5
- C-C: [C]#CCC(=O)N=C + methyl radical, [CH3]; 126.2
- C-H: [CH]=NC(=O)CC#CC + hydrogen atom, [H]; 98.4
- C-H: C=NC(=O)[CH]C#CC + hydrogen atom, [H]; 83.9
- C-H: [CH2]C#CCC(=O)N=C + hydrogen atom, [H]; 91.2